# Molecules in contact, computed (isolated molecules, best geometry found, against the relaxed molecules far apart, from a machine-learned potential, ±0.004 eV)

pair: energy gained on contact (eV); closest contact
- OCCCBr with O=c1cc[nH]c(=O)[nH]1: 0.521; O···H 1.95 Å